Calculated reaction energies (gas phase, 298.15 K, machine-learned potential, ±0.7 kcal/mol)

| reaction | ΔH (kcal/mol) |
| --- | --- |
| COC(=O)C(CO)CS(C)(=O)=O + chlorine, ClCl -> CS(=O)(=O)CC(CO)C(=O)OCCl + hydrogen chloride, Cl | -29.2 |
| COC(=O)C(CO)CS(C)(=O)=O -> COC(=O)C(C=O)CS(C)(=O)=O + hydrogen, [H][H] | 19.2 |
| COC(=O)C(CO)CS(C)(=O)=O + methane, C -> CCS(C)(=O)=O + COC(=O)CCO | 1.5 |
| COC(=O)C(CO)CS(C)(=O)=O -> C=C(CS(C)(=O)=O)C(=O)OC + water, O | 6.8 |
| COC(=O)C(CO)CS(C)(=O)=O + water, O -> methanol, CO + CS(=O)(=O)CC(CO)C(=O)O | 4.1 |
| COC(=O)C(CO)CS(C)(=O)=O + methane, C -> CC(CO)CS(C)(=O)=O + methyl formate, COC=O | 6.8 |
| COC(=O)C(CO)CS(C)(=O)=O + chlorine, ClCl -> COC(=O)C(CS(C)(=O)=O)C(O)Cl + hydrogen chloride, Cl | -32.8 |
| CB(C)Cc1ccc(F)cc1 + chlorine, ClCl -> CB(C)C(Cl)c1ccc(F)cc1 + hydrogen chloride, Cl | -28.3 |
| CB(C)Cc1ccc(F)cc1 + chlorine, ClCl -> CB(C)Cc1ccc(F)cc1Cl + hydrogen chloride, Cl | -30.4 |
| CB(C)Cc1ccc(F)cc1 + nitric acid, O[N+](=O)[O-] -> CB(C)Cc1ccc(F)c([N+](=O)[O-])c1 + water, O | -24.0 |
| CB(C)Cc1ccc(F)cc1 + chlorine, ClCl -> CB(C)Cc1ccc(F)c(Cl)c1 + hydrogen chloride, Cl | -27.1 |
| CB(C)Cc1ccc(F)cc1 + chlorine, ClCl -> CB(CCl)Cc1ccc(F)cc1 + hydrogen chloride, Cl | -26.8 |
| CB(C)Cc1ccc(F)cc1 + nitric acid, O[N+](=O)[O-] -> CB(C)Cc1ccc(F)cc1[N+](=O)[O-] + water, O | -32.6 |
| C=Cc1ccc(C=O)nn1 + hydrogen chloride, Cl -> O=Cc1ccc(CCCl)nn1 | -13.6 |
| C=Cc1ccc(C=O)nn1 + hydrogen bromide, Br -> O=Cc1ccc(CCBr)nn1 | -15.8 |
| C=Cc1ccc(C=O)nn1 + 1,3-butadiene, C=CC=C -> O=Cc1ccc(C2CC=CCC2)nn1 | -38.5 |
| C=Cc1ccc(C=O)nn1 + hydrogen peroxide, OO -> C=Cc1ccc(C(=O)O)nn1 + water, O | -87.8 |
| C=Cc1ccc(C=O)nn1 + chlorine, ClCl -> C=Cc1cc(Cl)c(C=O)nn1 + hydrogen chloride, Cl | -24.5 |
| C=Cc1ccc(C=O)nn1 + hydrogen bromide, Br -> CC(Br)c1ccc(C=O)nn1 | -16.1 |
| C=Cc1ccc(C=O)nn1 + hydrogen cyanide, C#N -> C=Cc1ccc(C(O)C#N)nn1 | -11.7 |
| C=Cc1ccc(C=O)nn1 + hydroxylamine, NO -> C=Cc1ccc(C=NO)nn1 + water, O | -14.0 |